Geometry of COCc1cccc(/C=C/CF)c1, C11H13FO, computed (isolated molecules, Å, at the energy minimum):

Rotational constants (GHz): 1.551, 0.321, 0.283

26
COCc1cccc(/C=C/CF)c1 C11H13FO
C 2.664 -1.266 -1.448
C 0.213 0.483 -1.800
H 0.945 0.569 -2.590
H 1.901 -1.473 0.478
C -1.933 1.086 -0.881
H -2.865 1.632 -0.961
H -3.481 0.952 1.214
C -1.663 1.629 2.900
H -1.303 1.644 3.924
C 1.738 -1.049 -0.508
C -2.695 0.201 1.357
H -3.162 -0.784 1.335
H -1.190 1.768 -2.778
H 4.801 -1.416 -1.368
H 2.538 -0.897 -2.458
C -0.989 1.163 -1.905
F 3.998 -3.130 -2.012
H -0.847 1.902 2.225
H 3.940 -2.378 -0.144
C 0.489 -0.296 -0.668
O -2.131 0.321 2.646
C -1.679 0.318 0.248
C 3.915 -2.021 -1.173
H -2.470 2.359 2.789
H -0.267 -0.952 1.232
C -0.467 -0.364 0.345